Calculated bond lengths and angles (gas phase, atoms numbered as in the SMILES, hydrogens last)

CC(C)(C)[C@H]1CCC[C@H](C(=O)NC2CCC2)C1

bond,length (Å)
C1-C2,1.529
C2-C3,1.530
C2-C4,1.531
C2-C5,1.549
C5-C6,1.532
C6-C7,1.527
C7-C8,1.525
C8-C9,1.526
C9-C10,1.530
C10=O11,1.220
C10-N12,1.362
N12-C13,1.435
C13-C14,1.542
C14-C15,1.545
C15-C16,1.545
C9-C17,1.534
C17-C5,1.531
C16-C13,1.543
C1-H18,1.090
C1-H19,1.090
C1-H20,1.091
C3-H21,1.091
C3-H22,1.092
C3-H23,1.089
C4-H24,1.090
C4-H25,1.091
C4-H26,1.092
C5-H27,1.099
C6-H28,1.095
C6-H29,1.089
C7-H30,1.091
C7-H31,1.091
C8-H32,1.094
C8-H33,1.089
C9-H34,1.095
N12-H35,1.004
C13-H36,1.087
C14-H37,1.087
C14-H38,1.091
C15-H39,1.088
C15-H40,1.086
C16-H41,1.088
C16-H42,1.092
C17-H43,1.093
C17-H44,1.091

angle,value (degrees)
C1-C2-C3,108.8
C1-C2-C4,109.0
C1-C2-C5,112.2
C3-C2-C4,107.4
C3-C2-C5,109.9
C4-C2-C5,109.4
C2-C5-C6,114.9
C2-C5-C17,113.5
C6-C5-C17,107.8
C5-C6-C7,111.2
C6-C7-C8,112.4
C7-C8-C9,111.8
C8-C9-C10,111.0
C8-C9-C17,109.6

CC(C)(C)[C@H]1CCC[C@H](C(=O)Nc2ccc(OCF)cc2)CC1

bond,length (Å)
C1-C2,1.529
C2-C3,1.530
C2-C4,1.530
C2-C5,1.553
C5-C6,1.535
C6-C7,1.529
C7-C8,1.529
C8-C9,1.535
C9-C10,1.520
C10=O11,1.218
C10-N12,1.369
N12-C13,1.407
C13:C14,1.397
C14:C15,1.387
C15:C16,1.388
C16-O17,1.379
O17-C18,1.375
C18-F19,1.381
C16:C20,1.389
C20:C21,1.389
C9-C22,1.527
C22-C23,1.529
C23-C5,1.537
C21:C13,1.393
C1-H24,1.090
C1-H25,1.091
C1-H26,1.090
C3-H27,1.091
C3-H28,1.091
C3-H29,1.089
C4-H30,1.089
C4-H31,1.092
C4-H32,1.091
C5-H33,1.096
C6-H34,1.091
C6-H35,1.093
C7-H36,1.091
C7-H37,1.093
C8-H38,1.093
C8-H39,1.092
C9-H40,1.096
N12-H41,1.005
C14-H42,1.076
C15-H43,1.080
C18-H44,1.085
C18-H45,1.091
C20-H46,1.079
C21-H47,1.083
C22-H48,1.092
C22-H49,1.093
C23-H50,1.090
C23-H51,1.094

angle,value (degrees)
C1-C2-C3,109.1
C1-C2-C4,108.8
C1-C2-C5,111.7
C3-C2-C4,107.3
C3-C2-C5,109.5
C4-C2-C5,110.3
C2-C5-C6,112.1
C2-C5-C23,112.8
C6-C5-C23,112.4
C5-C6-C7,115.9
C6-C7-C8,115.4
C7-C8-C9,112.8
C8-C9-C10,108.0
C8-C9-C22,115.0